Electron affinities of radicals, computed (isolated molecules, 298.15 K, ±0.5 kcal/mol)

| radical | anion | electron affinity (kcal/mol) |
| --- | --- | --- |
| [O]C1CC=CCC1 | [O-]C1CC=CCC1 | 45.3 |
| C#CCN(C)C(=O)[CH]C(N)=O | C#CCN(C)C(=O)[CH-]C(N)=O | 61.0 |
| [CH2]C(=O)OC=CC(C=O)[N+](=O)[O-] | [CH2-]C(=O)OC=CC(C=O)[N+](=O)[O-] | 63.4 |
| C#CCN(C)C(=O)CC([NH])=O | C#CCN(C)C(=O)CC([NH-])=O | 75.9 |
| [C]#CCN(C)C(=O)CC(N)=O | [C-]#CCN(C)C(=O)CC(N)=O | 82.4 |